**Conformers of CC(C)(C=O)[C@]12CSCC[C@H]1[C@@H]1OCC[C@@H]1N2 (calculated, isolated molecules, atoms numbered as in the SMILES, hydrogens last, from a machine-learned potential, ±0.4 kJ/mol)**

| conformer | shape | energy above the lowest (kJ/mol) |
| --- | --- | --- |
| 1 | C1-C2-C4-O5 -49°; C1-C2-C6-C7 -173° | 0.0 |
| 2 | C1-C2-C4-O5 -49°; C1-C2-C6-C7 -173° | 5.1 |
| 3 | C1-C2-C4-O5 -19°; C1-C2-C6-C7 171°; C2 on C6 axial; N17 on C6 equatorial; C12 on C11 axial | 7.4 |
| 4 | C1-C2-C4-O5 117°; C1-C2-C6-C7 168°; C2 on C6 axial; N17 on C6 equatorial; C12 on C11 axial | 7.8 |
| 5 | C1-C2-C4-O5 -142°; C1-C2-C6-C7 70°; hydrogen bond N17-H···O5 2.25 Å | 9.8 |